## Enthalpies of isomers of C8H10O4, calculated (gas phase, 298.15 K, from a machine-learned potential, ±0.2 kcal/mol)

isomer: ΔH relative to the lowest isomer listed (kcal/mol)
C=C[C@@H]1COC(=O)[C@@H]1C(=O)OC: 1.1
C=C[C@@H]1COC(=O)[C@H]1C(=O)OC: 0.0